Effects of one substituent, calculated (gas phase, 298.15 K, ±2 kJ/mol):

Bond dissociation enthalpy

substituent	molecule	product	bond dissociation enthalpy (kJ/mol)
vinyl	C=CCCCCCO	C=C[CH]CCCCO + [H]	358.2
ethynyl	C#CCCCCCO	C#C[CH]CCCCO + [H]	373.0
acetyl	CC(=O)CCCCCO	CC(=O)[CH]CCCCO + [H]	384.3
carboxy	O=C(O)CCCCCO	O=C(O)[CH]CCCCO + [H]	385.9
methylthio	CSCCCCCO	CS[CH]CCCCO + [H]	388.0
dimethylamino	CN(C)CCCCCO	CN(C)[CH]CCCCO + [H]	390.9
mercapto	OCCCCCS	OCCCC[CH]S + [H]	393.6
methoxy	COCCCCCO	CO[CH]CCCCO + [H]	395.2
nitro	O=[N+]([O-])CCCCCO	O=[N+]([O-])[CH]CCCCO + [H]	404.7
aminomethyl	NCCCCCCO	NC[CH]CCCCO + [H]	411.2
acetoxy	CC(=O)OCCCCCO	CC(=O)O[CH]CCCCO + [H]	420.0
trifluoromethyl	OCCCCCC(F)(F)F	OCCCC[CH]C(F)(F)F + [H]	426.8

substituent	molecule	product	bond dissociation enthalpy (kJ/mol)
acetamido	CC(=O)NCCON=O	[CH2]NC(C)=O + [CH2]ON=O	346.5
methoxycarbonyl	COC(=O)CCON=O	[CH2]C(=O)OC + [CH2]ON=O	351.7
carbamoyl	NC(=O)CCON=O	[CH2]C(N)=O + [CH2]ON=O	353.4
hydroxy	O=NOCCO	[CH2]ON=O + [CH2]O	356.9
bromo	O=NOCCBr	[CH2]ON=O + [CH2]Br	364.2
tert-butyl	CC(C)(C)CCON=O	[CH2]C(C)(C)C + [CH2]ON=O	365.6
H	CCON=O	[CH3] + [CH2]ON=O	370.6
trifluoromethyl	O=NOCCC(F)(F)F	[CH2]ON=O + [CH2]C(F)(F)F	374.1

Proton affinity

substituent	molecule	product	proton affinity (kJ/mol)
trifluoromethoxy	COCC(COC(F)(F)F)OC(C)=O	COCC(COC(F)(F)F)[OH+]C(C)=O	782.9
bromo	COCC(CBr)OC(C)=O	COCC(CBr)[OH+]C(C)=O	790.0
4-pyridyl	COCC(Cc1ccncc1)OC(C)=O	COCC(Cc1ccncc1)[OH+]C(C)=O	795.0
H	COCC(C)OC(C)=O	COCC(C)[OH+]C(C)=O	801.2
4-chlorophenyl	COCC(Cc1ccc(Cl)cc1)OC(C)=O	COCC(Cc1ccc(Cl)cc1)[OH+]C(C)=O	804.9
trimethylsilyl	COCC(C[Si](C)(C)C)OC(C)=O	COCC(C[Si](C)(C)C)[OH+]C(C)=O	810.3
methyl	CCC(COC)OC(C)=O	CCC(COC)[OH+]C(C)=O	811.4
phenoxy	COCC(COc1ccccc1)OC(C)=O	COCC(COc1ccccc1)[OH+]C(C)=O	811.9